Heats of reaction (computed, gas phase, 298.15 K, from a machine-learned potential, ±2 kJ/mol)

reaction	heat of reaction (kJ/mol)	ΔG (kJ/mol)	log10 K
COCC1CC=CCC1 + ClCl -> COC(Cl)C1CC=CCC1 + Cl	-145.5	-141.8	24.8
COCC1CC=CCC1 + C -> CC1CC=CCC1 + COC	23.2	17.4	-3.0
COCC1CC=CCC1 + ClCl -> COCC1CCC=CC1Cl + Cl	-131.4	-128.0	22.4
COCC1CC=CCC1 + Cl -> COCC1CCC(Cl)CC1	-69.0	-22.7	4.0
CP(C)C1CC=CCC1 + BrBr -> CP(C)C1CCC(Br)C(Br)C1	-125.1	-75.7	13.3
CP(C)C1CC=CCC1 + Br -> CP(C)C1CCCC(Br)C1	-76.7	-30.1	5.3
CP(C)C1CC=CCC1 + O -> CP(C)C1CCCC(O)C1	-43.8	4.6	-0.8
CP(C)C1CC=CCC1 + ClCl -> CP(C)C1CCC=CC1Cl + Cl	-126.9	-123.0	21.6
CS(=O)C1C=CCCC1 + O -> CS(=O)C1CCCC(O)C1	-47.7	5.6	-1.0
CS(=O)C1C=CCCC1 + O -> CS(=O)C1CCCCC1O	-44.0	5.9	-1.0
CS(=O)C1C=CCCC1 + Cl -> CS(=O)C1CCCCC1Cl	-58.2	-11.1	1.9
CS(=O)C1C=CCCC1 + [H][H] -> CS(=O)C1CCCCC1	-115.4	-78.1	13.7
CSC1C=CCCC1 + O -> CSC1CCCC(O)C1	-43.7	7.5	-1.3
CSC1C=CCCC1 + Cl -> CSC1CCCC(Cl)C1	-67.1	-21.5	3.8
CSC1C=CCCC1 + OO -> CS(=O)C1C=CCCC1 + O	-222.0	-215.1	37.7
CSC1C=CCCC1 + O -> CSC1CCCCC1O	-51.4	-1.6	0.3
CSC1CCC=CC1C + Br -> CSC1CCC(Br)CC1C	-76.1	-28.0	4.9
CSC1CCC=CC1C + O -> CSC1CCC(O)CC1C	-43.5	4.8	-0.8
CSC1CCC=CC1C + ClCl -> CC1C=CCCC1SCCl + Cl	-117.0	-113.0	19.8
CSC1CCC=CC1C + BrBr -> CSC1CCC(Br)C(Br)C1C	-128.8	-77.1	13.5
ClCC1C=CCCC1 + [H][H] -> ClCC1CCCCC1	-120.3	-82.4	14.4
ClCC1C=CCCC1 + C -> CC1C=CCCC1 + CCl	19.8	14.6	-2.6
ClCC1C=CCCC1 + BrBr -> ClCC1CCCC(Br)C1Br	-131.0	-80.1	14.0
ClCC1C=CCCC1 + ClCl -> ClCC1C=CCCC1Cl + Cl	-133.6	-130.7	22.9
ClCC1CC=CCC1 + O -> OCC1CC=CCC1 + Cl	28.7	30.5	-5.3
ClCC1CC=CCC1 + O -> OC1CCCC(CCl)C1	-44.0	4.1	-0.7
ClCC1CC=CCC1 + Cl -> ClCC1CCC(Cl)CC1	-67.7	-21.7	3.8
ClCC1CC=CCC1 + Br -> ClCC1CCCC(Br)C1	-75.5	-28.0	4.9
FC(F)C1C=CCCC1 + O -> OC1CCCC(C(F)F)C1	-44.4	4.3	-0.7
FC(F)C1C=CCCC1 + C -> CC1C=CCCC1 + FCF	39.2	32.0	-5.6
FC(F)C1C=CCCC1 + Br -> FC(F)C1CCCCC1Br	-73.3	-26.5	4.6
FC(F)C1C=CCCC1 + [H][H] -> FC(F)C1CCCCC1	-118.8	-80.7	14.1
FC1C=CCCC1 + Br -> FC1CCCCC1Br	-75.2	-28.0	4.9
FC1C=CCCC1 + O -> OC1CCCCC1F	-52.8	-3.8	0.7
FC1C=CCCC1 + O -> OC1CCCC(F)C1	-49.2	0.9	-0.2
FC1C=CCCC1 + BrBr -> FC1CCCC(Br)C1Br	-122.5	-72.5	12.7
FC1CC=CCC1 + Cl -> FC1CCC(Cl)CC1	-69.9	-23.0	4.0
FC1CC=CCC1 + [H][H] -> FC1CCCCC1	-119.3	-81.4	14.3
FC1CC=CCC1 + BrBr -> FC1CCC(Br)C(Br)C1	-123.3	-73.7	12.9
FC1CC=CCC1 + Br -> FC1CCCC(Br)C1	-74.9	-28.7	5.0
FCC1C=CCCC1 + [H][H] -> FCC1CCCCC1	-119.1	-80.9	14.2
FCC1C=CCCC1 + Cl -> FCC1CCCC(Cl)C1	-69.8	-22.7	4.0
FCC1C=CCCC1 + BrBr -> FCC1CCCC(Br)C1Br	-129.6	-79.3	13.9
FCC1C=CCCC1 + O -> OC1CCCCC1CF	-46.5	1.9	-0.3
FCC1CC=CCC1 + C -> CC1CC=CCC1 + CF	24.1	19.3	-3.4
FCC1CC=CCC1 + Cl -> FCC1CCC(Cl)CC1	-68.3	-22.3	3.9
FCC1CC=CCC1 + O -> OC1CCCC(CF)C1	-44.3	3.9	-0.7
FCC1CC=CCC1 + ClCl -> FCC1CCC=CC1Cl + Cl	-129.2	-126.6	22.2